Tautomers, computed (gas phase, 298.15 K, ±1.4 to 3 kJ/mol):

tautomer A: tautomer B; ΔH (A to B) (kJ/mol); ΔG (A to B) (kJ/mol)
CSc1cc(N(C)C)[nH]n1: CSc1cc(N(C)C)n[nH]1; -7; -7
CSc1cc(N=C(C)O)n[nH]1: CSc1cc(NC(C)=O)n[nH]1; -25; -28
C=C(O)N=c1cc(SC)[nH][nH]1: CSc1cc(NC(C)=O)n[nH]1; -177; -180
CSc1cc(=NC(C)=O)[nH][nH]1: CSc1cc(NC(C)=O)n[nH]1; -74; -75
C=C(O)NC1=NN=C(SC)C1: CSc1cc(NC(C)=O)n[nH]1; -135; -139
CSc1cc(=O)[nH][nH]1: CSc1cc(O)[nH]n1; -15; -16
CSC1=NNC(=O)C1: CSc1cc(O)[nH]n1; 21; 22
CSC1=NN=C(O)C1: CSc1cc(O)[nH]n1; -33; -35
CSc1cc(O)n[nH]1: CSc1cc(O)[nH]n1; 9; 8
CSc1cc(S(C)=O)n[nH]1: CSc1cc(S(C)=O)[nH]n1; -4; -3
CSC1=CC([N+](=O)[O-])N=N1: CSc1cc([N+](=O)[O-])[nH]n1; -123; -120
CSC1=CC(=[N+]([O-])O)N=N1: CSc1cc([N+](=O)[O-])[nH]n1; -100; -101
CSc1cc([N+](=O)[O-])n[nH]1: CSc1cc([N+](=O)[O-])[nH]n1; -4; -4
CSc1ccn[nH]1: CSc1cc[nH]n1; -7; -7
CSc1cc[nH]n1: CSc1ccn[nH]1; 7; 7
C[Si](C)(C)c1cc(-c2ccc(Cl)cc2)n[nH]1: C[Si](C)(C)c1cc(-c2ccc(Cl)cc2)[nH]n1; 11; 11